Tautomers (computed, isolated molecules, 298.15 K, ±2 kJ/mol)

tautomer A,tautomer B,ΔH (A to B) (kJ/mol),ΔG (A to B) (kJ/mol),B at equilibrium (%)
CSc1cccc(NC(O)C=S)c1,CSc1cccc(NC(=O)CS)c1,-120,-121,>99
CSc1cccc(NC(O)=CS)c1,CSc1cccc(NC(=O)CS)c1,-84,-84,>99
CSc1cccc(N=C(O)CS)c1,CSc1cccc(NC(=O)CS)c1,-52,-53,>99
CCCC(O)=NCC(C)(C)C,CCCC(=O)NCC(C)(C)C,-57,-58,>99
CCC=C(O)NCC(C)(C)C,CCCC(=O)NCC(C)(C)C,-111,-110,>99